Calculated bond dissociation enthalpy by substituent (isolated molecules, 298.15 K, ±2 kJ/mol)

| substituent | molecule | product | bond dissociation enthalpy (kJ/mol) |
| --- | --- | --- | --- |
| methylthio | CSc1cccc(N)c1 | CSc1[c]c(N)ccc1 + [H] | 468.2 |
| dimethylamino | CN(C)c1cccc(N)c1 | CN(C)c1[c]c(N)ccc1 + [H] | 468.4 |
| cyclopropyl | Nc1cccc(C2CC2)c1 | Nc1[c]c(C2CC2)ccc1 + [H] | 471.7 |
| methyl | Cc1cccc(N)c1 | Cc1[c]c(N)ccc1 + [H] | 473.0 |
| benzyl | Nc1cccc(Cc2ccccc2)c1 | Nc1[c]c(Cc2ccccc2)ccc1 + [H] | 474.3 |
| methoxy | COc1cccc(N)c1 | COc1[c]c(N)ccc1 + [H] | 475.1 |
| hydroxymethyl | Nc1cccc(CO)c1 | Nc1[c]c(CO)ccc1 + [H] | 476.6 |
| hydroxy | Nc1cccc(O)c1 | Nc1[c]c(O)ccc1 + [H] | 478.5 |
| methoxycarbonyl | COC(=O)c1cccc(N)c1 | COC(=O)c1[c]c(N)ccc1 + [H] | 478.6 |
| formyl | Nc1cccc(C=O)c1 | Nc1[c]c(C=O)ccc1 + [H] | 479.1 |
| chloro | Nc1cccc(Cl)c1 | Nc1[c]c(Cl)ccc1 + [H] | 481.3 |
| fluoro | Nc1cccc(F)c1 | Nc1[c]c(F)ccc1 + [H] | 485.1 |

| substituent | molecule | product | bond dissociation enthalpy (kJ/mol) |
| --- | --- | --- | --- |
| isopropyl | CCCNS(=O)(=O)CC(C)C | [CH2]CC + CC(C)CS([NH])(=O)=O | 370.5 |
| cyclopropyl | CCCNS(=O)(=O)CC1CC1 | [CH2]CC + [NH]S(=O)(=O)CC1CC1 | 371.4 |
| vinyl | C=CCS(=O)(=O)NCCC | C=CCS([NH])(=O)=O + [CH2]CC | 374.8 |
| methoxy | CCCNS(=O)(=O)COC | [CH2]CC + COCS([NH])(=O)=O | 379.5 |
| ethynyl | C#CCS(=O)(=O)NCCC | C#CCS([NH])(=O)=O + [CH2]CC | 379.6 |
| formyl | CCCNS(=O)(=O)CC=O | [CH2]CC + [NH]S(=O)(=O)CC=O | 380.2 |
| benzyl | CCCNS(=O)(=O)CCc1ccccc1 | [CH2]CC + [NH]S(=O)(=O)CCc1ccccc1 | 381.4 |
| acetamido | CCCNS(=O)(=O)CNC(C)=O | [CH2]CC + CC(=O)NCS([NH])(=O)=O | 381.5 |
| trifluoromethyl | CCCNS(=O)(=O)CC(F)(F)F | [CH2]CC + [NH]S(=O)(=O)CC(F)(F)F | 381.9 |
| methoxycarbonyl | CCCNS(=O)(=O)CC(=O)OC | [CH2]CC + COC(=O)CS([NH])(=O)=O | 386.0 |
| acetyl | CCCNS(=O)(=O)CC(C)=O | [CH2]CC + CC(=O)CS([NH])(=O)=O | 386.2 |
| methylsulfonyl | CCCNS(=O)(=O)CS(C)(=O)=O | [CH2]CC + CS(=O)(=O)CS([NH])(=O)=O | 392.2 |